Reaction enthalpies from bond strengths, calculated (gas phase, 298.15 K, bond dissociation enthalpies in kJ/mol, from a machine-learned potential, ±1.8 kJ/mol):

CCCC(O)O + hydrogen fluoride (F) → CCCC(O)(O)F + hydrogen ([H][H])
Broken: C-H in CCCC(O)O 401.6, F-H in hydrogen fluoride (F) 570.3
Formed: C-F in CCCC(O)(O)F 511.6, H-H in hydrogen ([H][H]) 435.4
ΔH = 971.9 - 947.0 = 24.9 kJ/mol